Geometry (computed, gas phase, Å, at the energy minimum)

C=NC(=O)CC(F)F, C4H5F2NO:

Rotational constants (GHz): 4.769, 1.075, 1.030

13
C=NC(=O)CC(F)F
C -0.339 -1.263 2.276
N -0.514 -1.384 1.023
C 0.320 -0.605 0.191
O 1.524 -0.616 0.270
C -0.440 0.149 -0.871
C 0.396 1.236 -1.487
F -0.267 1.769 -2.547
F 0.575 2.237 -0.585
H -0.929 -1.873 2.948
H 0.386 -0.569 2.700
H -1.352 0.578 -0.459
H -0.735 -0.564 -1.642
H 1.376 0.904 -1.819

C=NC(=O)CC1CCC1, C7H11NO:

Rotational constants (GHz): 4.394, 0.814, 0.776

20
C=NC(=O)CC1CCC1
C 3.125 1.877 -0.984
N 2.853 1.022 -0.084
C 1.505 0.995 0.366
O 0.937 1.986 0.756
C 0.908 -0.387 0.373
C -0.574 -0.386 0.655
C -1.343 -1.721 0.554
C -2.528 -0.935 -0.050
C -1.533 0.190 -0.409
H 2.369 2.536 -1.412
H 4.145 1.961 -1.338
H 1.461 -0.969 1.116
H 1.125 -0.857 -0.591
H -0.770 0.092 1.615
H -1.510 -2.287 1.468
H -0.886 -2.374 -0.191
H -3.222 -0.613 0.724
H -3.088 -1.400 -0.858
H -1.850 1.224 -0.297
H -1.126 0.046 -1.412